**Conformers of O/N=C(/O)CF (computed, isolated molecules, atoms numbered as in the SMILES, hydrogens last, machine-learned potential, ±0.1 kcal/mol)**

conformer: shape | relative energy (kcal/mol)
1: H7-O1-N2-C3 179°; N2-C3-O4-H8 180°; N2-C3-C5-F6 180° | 0.00
2: H7-O1-N2-C3 -179°; N2-C3-O4-H8 0°; N2-C3-C5-F6 -179° | 0.10
3: H7-O1-N2-C3 -35°; N2-C3-O4-H8 3°; N2-C3-C5-F6 52° | 4.67